Electron affinities of radicals, computed (gas phase, 298.15 K, from a machine-learned potential, ±0.5 kcal/mol):

radical: anion; electron affinity (kcal/mol)
C#C[CH]C(=O)NCCO: C#C[CH-]C(=O)NCCO; 53.1
C#CCC(=O)NCC[O]: C#CCC(=O)NCC[O-]; 57.6
C#CCC(=O)[N]CCO: C#CCC(=O)[N-]CCO; 75.1
[C]#CCC(=O)NCCO: [C-]#CCC(=O)NCCO; 85.3